Calculated enthalpies of isomers of C11H14N2O2 (gas phase, 298.15 K, ±0.011 eV)

{"isomer": "COc1ccc([C@H]2C[N@]2NC(C)=O)cc1", "enthalpy_above_the_lowest_of_these_ev": 0.000}
{"isomer": "COc1ccc([C@H]2C[N@@]2NC(C)=O)cc1", "enthalpy_above_the_lowest_of_these_ev": 0.033}